Enthalpies of isomers, calculated (isolated molecules, 298.15 K, ±1 kJ/mol)

C5H6N2O3:

{"isomer": "NC(=O)[C@H]1C(=O)N[C@@H]1C=O", "enthalpy_above_the_lowest_of_these_kj_per_mol": 1}
{"isomer": "NC(=O)[C@H]1C(=O)N[C@H]1C=O", "enthalpy_above_the_lowest_of_these_kj_per_mol": 0}

C7H8N6O3S2:

{"isomer": "Cn1nnc(NS(=O)(=O)c2ccsn2)c1/C=N\\O", "enthalpy_above_the_lowest_of_these_kj_per_mol": 12}
{"isomer": "Cn1nnc(NS(=O)(=O)c2ccsn2)c1/C=N/O", "enthalpy_above_the_lowest_of_these_kj_per_mol": 0}